**Electron affinities of radicals, calculated (gas phase, 298.15 K, ±2 kJ/mol)**

{"radical": "C#Cc1cccc(NC(=O)[CH]CC)c1", "anion": "C#Cc1cccc(NC(=O)[CH-]CC)c1", "electron_affinity_kj_per_mol": 184}
{"radical": "[NH]c1cccc(C(=O)Cc2ccccc2)c1", "anion": "[NH-]c1cccc(C(=O)Cc2ccccc2)c1", "electron_affinity_kj_per_mol": 194}
{"radical": "Nc1cccc(C(=O)[CH]c2ccccc2)c1", "anion": "Nc1cccc(C(=O)[CH-]c2ccccc2)c1", "electron_affinity_kj_per_mol": 216}
{"radical": "[O]Cc1cc(Cl)cc(C=O)c1", "anion": "O=Cc1cc(Cl)cc(C[O-])c1", "electron_affinity_kj_per_mol": 258}
{"radical": "C#Cc1cccc([N]C(=O)CCC)c1", "anion": "C#Cc1cccc([N-]C(=O)CCC)c1", "electron_affinity_kj_per_mol": 279}
{"radical": "[C]#Cc1cccc(NC(=O)CCC)c1", "anion": "[C-]#Cc1cccc(NC(=O)CCC)c1", "electron_affinity_kj_per_mol": 319}
{"radical": "CC(=O)OC(CO)OP([O])(=O)O", "anion": "CC(=O)OC(CO)OP(=O)([O-])O", "electron_affinity_kj_per_mol": 457}